# Conformers (computed, gas phase, atoms numbered as in the SMILES, hydrogens last, from a machine-learned potential, ±0.1 kcal/mol)

## C=C[C@H](C#CC)C[C@@H](C=C)c1ccccc1

{"conformer": "1", "shape": "C1-C2-C3-C4 -122°; C2-C3-C7-C8 -63°; C3-C7-C8-C9 179°; C7-C8-C9-C10 -115°; C7-C8-C11-C12 -54°", "energy_above_the_lowest_kcal_per_mol": 0.00}
{"conformer": "2", "shape": "C1-C2-C3-C4 -124°; C2-C3-C7-C8 -174°; C3-C7-C8-C9 71°; C7-C8-C9-C10 12°; C7-C8-C11-C12 -79°", "energy_above_the_lowest_kcal_per_mol": 0.78}
{"conformer": "3", "shape": "C1-C2-C3-C4 125°; C2-C3-C7-C8 -177°; C3-C7-C8-C9 64°; C7-C8-C9-C10 -113°; C7-C8-C11-C12 123°", "energy_above_the_lowest_kcal_per_mol": 0.92}
{"conformer": "4", "shape": "C1-C2-C3-C4 -5°; C2-C3-C7-C8 79°; C3-C7-C8-C9 177°; C7-C8-C9-C10 3°; C7-C8-C11-C12 111°", "energy_above_the_lowest_kcal_per_mol": 1.08}
{"conformer": "5", "shape": "C1-C2-C3-C4 -4°; C2-C3-C7-C8 78°; C3-C7-C8-C9 175°; C7-C8-C9-C10 -112°; C7-C8-C11-C12 117°", "energy_above_the_lowest_kcal_per_mol": 1.24}

## CC(=O)OC/C=C/c1cccc(Br)c1

{"conformer": "1", "shape": "C1-C2-O4-C5 179°; C2-O4-C5-C6 -78°; O4-C5-C6-C7 -115°; C6-C7-C8-C9 4°", "energy_above_the_lowest_kcal_per_mol": 0.00}
{"conformer": "2", "shape": "C1-C2-O4-C5 -180°; C2-O4-C5-C6 -79°; O4-C5-C6-C7 -114°; C6-C7-C8-C9 -169°", "energy_above_the_lowest_kcal_per_mol": 0.06}
{"conformer": "3", "shape": "C1-C2-O4-C5 -175°; C2-O4-C5-C6 84°; O4-C5-C6-C7 -110°; C6-C7-C8-C9 -163°", "energy_above_the_lowest_kcal_per_mol": 0.09}
{"conformer": "4", "shape": "C1-C2-O4-C5 180°; C2-O4-C5-C6 176°; O4-C5-C6-C7 124°; C6-C7-C8-C9 166°", "energy_above_the_lowest_kcal_per_mol": 0.43}
{"conformer": "5", "shape": "C1-C2-O4-C5 -180°; C2-O4-C5-C6 -179°; O4-C5-C6-C7 1°; C6-C7-C8-C9 -167°", "energy_above_the_lowest_kcal_per_mol": 0.56}

## CC(=O)OC/C=C\c1cccc(Br)c1

{"conformer": "1", "shape": "C1-C2-O4-C5 178°; C2-O4-C5-C6 -74°; O4-C5-C6-C7 -91°; C6-C7-C8-C9 -145°", "energy_above_the_lowest_kcal_per_mol": 0.00}
{"conformer": "2", "shape": "C1-C2-O4-C5 178°; C2-O4-C5-C6 -75°; O4-C5-C6-C7 -93°; C6-C7-C8-C9 37°", "energy_above_the_lowest_kcal_per_mol": 0.16}
{"conformer": "3", "shape": "C1-C2-O4-C5 -176°; C2-O4-C5-C6 -176°; O4-C5-C6-C7 -95°; C6-C7-C8-C9 -143°", "energy_above_the_lowest_kcal_per_mol": 0.51}
{"conformer": "4", "shape": "C1-C2-O4-C5 -178°; C2-O4-C5-C6 -176°; O4-C5-C6-C7 -95°; C6-C7-C8-C9 -143°", "energy_above_the_lowest_kcal_per_mol": 0.53}
{"conformer": "5", "shape": "C1-C2-O4-C5 -176°; C2-O4-C5-C6 86°; O4-C5-C6-C7 -139°; C6-C7-C8-C9 47°", "energy_above_the_lowest_kcal_per_mol": 0.70}